## Bond lengths and angles (calculated, gas phase, atoms numbered as in the SMILES, hydrogens last)

### NS(=O)(=O)c1cccc2ncnc(S(N)(=O)=O)c12

bond,length (Å)
N1-S2,1.614
S2=O3,1.425
S2=O4,1.430
S2-C5,1.789
C5:C6,1.374
C6:C7,1.411
C7:C8,1.364
C8:C9,1.417
C9:N10,1.359
N10:C11,1.307
C11:N12,1.350
N12:C13,1.307
C13-S14,1.813
S14-N15,1.612
S14=O16,1.418
S14=O17,1.430
C13:C18,1.430
C18:C5,1.432
C18:C9,1.425

angle,value (degrees)
N1-S2-O3,105.7
N1-S2-O4,108.1
N1-S2-C5,110.9
O3-S2-O4,120.5
O3-S2-C5,105.8
O4-S2-C5,105.7
S2-C5-C6,114.0
S2-C5-C18,124.6
C6-C5-C18,119.9
C5-C6-C7,121.7
C6-C7-C8,119.5
C7-C8-C9,120.1
C8-C9-N10,116.7
C8-C9-C18,120.6

### NS(=O)(=O)c1cccc2nncnc12

bond,length (Å)
N1-S2,1.623
S2=O3,1.425
S2=O4,1.421
S2-C5,1.775
C5:C6,1.370
C6:C7,1.418
C7:C8,1.367
C8:C9,1.416
C9:N10,1.361
N10:N11,1.298
N11:C12,1.362
C12:N13,1.311
N13:C14,1.354
C14:C5,1.422
C14:C9,1.409

angle,value (degrees)
N1-S2-O3,107.0
N1-S2-O4,107.1
N1-S2-C5,106.7
O3-S2-O4,122.2
O3-S2-C5,106.4
O4-S2-C5,106.5
S2-C5-C6,119.1
S2-C5-C14,121.1
C6-C5-C14,119.7
C5-C6-C7,121.0
C6-C7-C8,120.6
C7-C8-C9,119.2
C8-C9-N10,118.3
C8-C9-C14,120.8

### NS(=O)(=O)c1ccccc1

bond,length (Å)
N1-S2,1.637
S2=O3,1.424
S2=O4,1.424
S2-C5,1.766
C5:C6,1.391
C6:C7,1.390
C7:C8,1.391
C8:C9,1.392
C9:C10,1.389
C10:C5,1.392

angle,value (degrees)
N1-S2-O3,105.8
N1-S2-O4,105.8
N1-S2-C5,106.7
O3-S2-O4,122.7
O3-S2-C5,107.4
O4-S2-C5,107.5
S2-C5-C6,119.4
S2-C5-C10,119.3
C6-C5-C10,121.3
C5-C6-C7,119.1
C6-C7-C8,120.1
C7-C8-C9,120.3
C8-C9-C10,120.1
C9-C10-C5,119.1

### NS(=O)(=O)c1ccccc1/C=C/[C@@H]1CCO[C@H]2CCCS[C@@H]12

bond,length (Å)
N1-S2,1.629
S2=O3,1.427
S2=O4,1.425
S2-C5,1.776
C5:C6,1.391
C6:C7,1.390
C7:C8,1.389
C8:C9,1.390
C9:C10,1.396
C10-C11,1.473
C11=C12,1.336
C12-C13,1.494
C13-C14,1.533
C14-C15,1.517
C15-O16,1.418
O16-C17,1.424
C17-C18,1.527
C18-C19,1.526
C19-C20,1.520
C20-S21,1.808
S21-C22,1.813
C10:C5,1.405
C22-C13,1.536
C22-C17,1.533

angle,value (degrees)
N1-S2-O3,106.4
N1-S2-O4,106.5
N1-S2-C5,106.4
O3-S2-O4,121.3
O3-S2-C5,108.4
O4-S2-C5,107.0
S2-C5-C6,117.4
S2-C5-C10,121.3
C6-C5-C10,121.3
C5-C6-C7,119.9
C6-C7-C8,119.7
C7-C8-C9,120.2
C8-C9-C10,121.3
C9-C10-C11,120.3

### NS(=O)(=O)c1ccccc1C[C@@H](O)/C=N\O

bond,length (Å)
N1-S2,1.646
S2=O3,1.426
S2=O4,1.436
S2-C5,1.765
C5:C6,1.394
C6:C7,1.387
C7:C8,1.389
C8:C9,1.388
C9:C10,1.395
C10-C11,1.504
C11-C12,1.537
C12-O13,1.408
C12-C14,1.505
C14=N15,1.275
N15-O16,1.411
C10:C5,1.402

angle,value (degrees)
N1-S2-O3,110.0
N1-S2-O4,104.7
N1-S2-C5,103.2
O3-S2-O4,120.0
O3-S2-C5,107.6
O4-S2-C5,110.0
S2-C5-C6,116.1
S2-C5-C10,122.3
C6-C5-C10,121.7
C5-C6-C7,119.9
C6-C7-C8,119.5
C7-C8-C9,120.1
C8-C9-C10,121.8
C9-C10-C11,117.9

### NS(=O)(=O)c1ccccc1NCc1cncnn1

bond,length (Å)
N1-S2,1.637
S2=O3,1.433
S2=O4,1.422
S2-C5,1.759
C5:C6,1.391
C6:C7,1.388
C7:C8,1.390
C8:C9,1.389
C9:C10,1.400
C10-N11,1.390
N11-C12,1.448
C12-C13,1.510
C13:C14,1.401
C14:N15,1.320
N15:C16,1.341
C16:N17,1.326
N17:N18,1.335
C10:C5,1.410
N18:C13,1.326

angle,value (degrees)
N1-S2-O3,105.5
N1-S2-O4,106.5
N1-S2-C5,106.3
O3-S2-O4,121.4
O3-S2-C5,107.7
O4-S2-C5,108.6
S2-C5-C6,118.2
S2-C5-C10,120.3
C6-C5-C10,121.4
C5-C6-C7,120.2
C6-C7-C8,119.0
C7-C8-C9,121.2
C8-C9-C10,120.7
C9-C10-N11,122.0